Computed geometry (gas phase, Å, at the energy minimum)

C=C(/C=C/CCl)C(F)(F)F, C6H6ClF3

Rotational constants (GHz): 2.279, 0.504, 0.465

16
C6H6ClF3
H -2.2451 1.0370 1.5492
C -1.2190 0.0049 -1.5772
H 0.0525 0.4423 1.6542
C -2.2705 0.7928 0.4972
F -0.9164 -1.2808 -1.7977
H 2.3149 -0.0469 1.9424
C 0.0908 0.1633 0.6066
Cl 2.9720 -2.1314 1.0674
H 3.3131 0.1052 0.4821
F -0.3429 0.7381 -2.2781
H 1.3276 -0.6012 -0.9292
C 2.4707 -0.4124 0.9321
F -2.4226 0.2212 -2.1088
C 1.2433 -0.2941 0.1042
C -1.1686 0.3403 -0.1111
H -3.1998 0.9219 -0.0332

C=C(/C=C\CCl)C(F)(F)F, C6H6ClF3

Rotational constants (GHz): 2.627, 0.507, 0.476

16
C6H6ClF3
C 0.0143 0.3815 -0.8112
F 1.2595 1.5342 -2.4633
C -0.3547 1.5593 -0.3031
Cl -1.5137 0.2370 2.9473
H -0.7203 -1.6445 -1.0907
C -0.5207 -1.3107 0.9543
H -1.0449 1.6072 0.5267
H 0.5607 0.3189 1.8406
C -0.0918 -0.4995 2.1241
C 0.9297 0.3283 -2.0028
H -0.9124 -2.2955 1.1729
F 0.3624 -0.3443 -3.0151
H 0.0108 2.4840 -0.7220
H 0.3920 -1.1157 2.8748
C -0.4405 -0.9299 -0.3265
F 2.0698 -0.3103 -1.7060